# Calculated bonds broken and formed (gas phase, 298.15 K, bond dissociation enthalpies in kJ/mol, machine-learned potential, ±2 kJ/mol)

N#CC1CC(Br)CO1 + N -> NBr + N#CC1CCCO1: ΔH 103 kJ/mol
  broken: Br-C in N#CC1CC(Br)CO1 283, N-H in N 449
  formed: Br-N in NBr 218, C-H in N#CC1CCCO1 411

CN(C)CC#CCC=O + Br -> O=CCC#CCBr + CNC: ΔH 19 kJ/mol
  broken: C-N in CN(C)CC#CCC=O 285, Br-H in Br 365
  formed: C-Br in O=CCC#CCBr 238, N-H in CNC 393